## Bonds broken and formed, computed (isolated molecules, 298.15 K, bond dissociation enthalpies in kcal/mol, ±0.5 kcal/mol)

OCC1CCCCC1F + ClCl → FC1CCCCC1Cl + OCCl
Broken: C-C in OCC1CCCCC1F 87.5, Cl-Cl in ClCl 57.8
Formed: C-Cl in FC1CCCCC1Cl 85.1, C-Cl in OCCl 83.2
ΔH = 145.3 - 168.3 = -23.0 kcal/mol